## Calculated conformers of C=CCO[C@H](C=C)C(C)C (gas phase, atoms numbered as in the SMILES, hydrogens last, ±0.1 kcal/mol)

| conformer | shape | relative energy (kcal/mol) |
| --- | --- | --- |
| 1 | C1-C2-C3-O4 -1°; C2-C3-O4-C5 179°; C3-O4-C5-C6 -73°; O4-C5-C6-C7 119°; O4-C5-C8-C9 179° | 0.00 |
| 2 | C1-C2-C3-O4 124°; C2-C3-O4-C5 176°; C3-O4-C5-C6 -74°; O4-C5-C6-C7 117°; O4-C5-C8-C9 -58° | 0.37 |
| 3 | C1-C2-C3-O4 0°; C2-C3-O4-C5 -178°; C3-O4-C5-C6 -69°; O4-C5-C6-C7 128°; O4-C5-C8-C9 -170° | 0.37 |
| 4 | C1-C2-C3-O4 -1°; C2-C3-O4-C5 178°; C3-O4-C5-C6 -72°; O4-C5-C6-C7 127°; O4-C5-C8-C9 59° | 0.50 |
| 5 | C1-C2-C3-O4 -6°; C2-C3-O4-C5 -85°; C3-O4-C5-C6 -80°; O4-C5-C6-C7 -12°; O4-C5-C8-C9 -176° | 1.01 |